Proton affinities, computed (isolated molecules, 298.15 K, ±2 kJ/mol)

**C#Cc1cccc(CC2CCCC(CC3CSc4ncsc43)C2)c1**

{"ion_formed": "C#Cc1cccc(CC2CCCC(CC3CSc4[nH+]csc43)C2)c1", "atom": "N", "proton_affinity_kj_per_mol": 945.9}
{"ion_formed": "C#Cc1cccc(CC2CCCC(CC3C[SH+]c4ncsc43)C2)c1", "atom": "S", "proton_affinity_kj_per_mol": 837.5}

**C#Cc1cccc(S(=O)(=O)c2nncs2)c1**

{"ion_formed": "C#Cc1cccc(S(=O)(=O)c2[nH+]ncs2)c1", "atom": "N", "proton_affinity_kj_per_mol": 876.5}
{"ion_formed": "C#Cc1cccc(S(=O)(=O)c2n[nH+]cs2)c1", "atom": "N", "proton_affinity_kj_per_mol": 868.7}
{"ion_formed": "C#Cc1cccc(S(=O)(=[OH+])c2nncs2)c1", "atom": "O", "proton_affinity_kj_per_mol": 809.6}

**C#Cc1cccc(S(N)(=O)=O)c1**

{"ion_formed": "C#Cc1cccc(S(N)(=O)=[OH+])c1", "atom": "O", "proton_affinity_kj_per_mol": 813.2}

**C#Cc1cccc2cc(CCn3cnc(OC)n3)ncc12**

{"ion_formed": "C#Cc1cccc2cc(CCn3cnc(OC)n3)[nH+]cc12", "atom": "N", "proton_affinity_kj_per_mol": 1003.9}
{"ion_formed": "C#Cc1cccc2cc(CCn3c[nH+]c(OC)n3)ncc12", "atom": "N", "proton_affinity_kj_per_mol": 966.7}
{"ion_formed": "C#Cc1cccc2cc(CCn3cnc([OH+]C)n3)ncc12", "atom": "O", "proton_affinity_kj_per_mol": 790.3}

**C#Cc1ccccc1C=NO**

{"ion_formed": "C#Cc1ccccc1C=[NH+]O", "atom": "N", "proton_affinity_kj_per_mol": 889.3}
{"ion_formed": "C#Cc1ccccc1C=N[OH2+]", "atom": "O", "proton_affinity_kj_per_mol": 791.4}

**C#Cc1cccnc1C(F)(F)[N+](=O)[O-]**

{"ion_formed": "C#Cc1ccc[nH+]c1C(F)(F)[N+](=O)[O-]", "atom": "N", "proton_affinity_kj_per_mol": 876.9}

**C#Cc1cccnc1NO**

{"ion_formed": "C#Cc1ccc[nH+]c1NO", "atom": "N", "proton_affinity_kj_per_mol": 946.5}
{"ion_formed": "C#Cc1cccnc1[NH2+]O", "atom": "N", "proton_affinity_kj_per_mol": 874.9}

**C#Cc1ccnnc1**

{"ion_formed": "C#Cc1cc[nH+]nc1", "atom": "N", "proton_affinity_kj_per_mol": 916.0}
{"ion_formed": "C#Cc1ccn[nH+]c1", "atom": "N", "proton_affinity_kj_per_mol": 910.4}

**C#Cc1ccnnn1**

{"ion_formed": "C#Cc1ccn[nH+]n1", "atom": "N", "proton_affinity_kj_per_mol": 880.3}
{"ion_formed": "C#Cc1ccnn[nH+]1", "atom": "N", "proton_affinity_kj_per_mol": 870.2}
{"ion_formed": "C#Cc1cc[nH+]nn1", "atom": "N", "proton_affinity_kj_per_mol": 869.2}

**C#Cc1ccsn1**

{"ion_formed": "C#Cc1ccs[nH+]1", "atom": "N", "proton_affinity_kj_per_mol": 880.1}